Computed proton affinities of CC(=O)OCC(C(=O)O)C(=O)NCO (isolated molecules, 298.15 K, ±0.03 eV):

| ion formed | atom | proton affinity (eV) |
| --- | --- | --- |
| CC(=O)OCC(C(=O)O)C(=[OH+])NCO | O | 9.452 |